## Geometry and vibrations of C#CN(C1CCC1)[C@](CSC)(O[C@H]1CCC[C@@H]2C[C@@H]21)S(N)(=O)=O, C16H26N2O3S2, computed (isolated molecules, Å, at the energy minimum)

Vibrational wavenumbers, cm⁻¹: 26, 34, 44, 52, 54, 73, 88, 95, 106, 110, 122, 139, 159, 182, 192, 216, 232, 243, 246, 255, 261, 286, 290, 338, 356, 363, 377, 382, 394, 422, 448, 458, 463, 494, 502, 522, 572, 588, 602, 616, 619, 680, 703, 726, 738, 762, 768, 786, 804, 817, 839, 847, 856, 889, 911, 918, 921, 929, 951, 954, 973, 982, 985, 1006, 1014, 1045, 1046, 1054, 1056, 1070, 1082, 1088, 1111, 1124, 1129, 1144, 1148, 1184, 1191, 1198, 1200, 1206, 1234, 1236, 1238, 1246, 1256, 1274, 1281, 1290, 1292, 1298, 1306, 1342, 1362, 1364, 1374, 1379, 1390, 1410, 1412, 1416, 1430, 1461, 1471, 1479, 1490, 1492, 1497, 1498, 1502, 1512, 1518, 1605, 2176, 3025, 3027, 3030, 3037, 3056, 3065, 3070, 3072, 3074, 3075, 3088, 3090, 3120, 3130, 3135, 3136, 3142, 3147, 3155, 3161, 3171, 3184, 3222, 3462, 3508, 3619
Zero-point energy: 11.183 eV
Entropy at 298.15 K (vibrations below 60 cm^-1 counted as 60): 690.3 J/(mol K)
Rotational constants (GHz): 0.299, 0.192, 0.166

49
C#CN(C1CCC1)[C@](CSC)(O[C@H]1CCC[C@@H]2C[C@@H]21)S(N)(=O)=O
C -2.37 -1.88 1.40
C -1.42 -1.13 1.36
N -0.42 -0.23 1.32
C -0.81 1.15 1.60
C -2.01 1.77 0.86
C -2.34 2.52 2.18
C -1.50 1.47 2.94
C 0.87 -0.64 0.84
C 1.97 0.41 1.04
S 2.22 1.11 2.68
C 3.50 0.04 3.37
O 0.85 -1.05 -0.51
C 0.33 -0.10 -1.46
C 1.36 0.06 -2.56
C 0.78 0.78 -3.76
C -0.30 -0.08 -4.42
C -1.33 -0.57 -3.44
C -2.01 0.39 -2.51
C -1.01 -0.59 -1.97
S 1.43 -2.21 1.68
N 0.62 -3.43 0.98
O 1.02 -2.14 3.04
O 2.80 -2.36 1.32
H -3.18 -2.56 1.48
H 0.06 1.79 1.48
H -2.76 1.01 0.66
H -1.82 2.35 -0.04
H -1.86 3.51 2.20
H -3.38 2.63 2.45
H -0.87 1.78 3.76
H -2.12 0.63 3.25
H 1.77 1.24 0.37
H 2.89 -0.06 0.70
H 4.31 -0.09 2.66
H 3.88 0.57 4.25
H 3.09 -0.92 3.67
H 0.18 0.86 -0.95
H 2.23 0.59 -2.16
H 1.69 -0.94 -2.86
H 1.56 1.01 -4.49
H 0.36 1.75 -3.46
H -0.78 0.47 -5.23
H 0.20 -0.95 -4.87
H -1.95 -1.39 -3.80
H -1.70 1.43 -2.56
H -3.05 0.24 -2.28
H -1.42 -1.41 -1.38
H 0.82 -3.48 -0.01
H -0.37 -3.37 1.17